Calculated enthalpies of isomers (gas phase, 298.15 K)

C10H13N3 (±0.02 eV)

| isomer | enthalpy above the lowest of these (eV) |
| --- | --- |
| CC(C)c1ccc2nc(N)[nH]c2c1 | 0.000 |
| N#CC[C@@H](CN)c1ccc(N)cc1 | 0.853 |
| N#C[C@@H](CCN)c1ccc(N)cc1 | 0.894 |
| N#Cc1ccc(C[C@@H](N)CN)cc1 | 0.956 |
| c1cnc2c(n1)C[C@@H]1CCCN[C@H]21 | 1.018 |
| CN(C)c1c[nH]c2cc(N)ccc12 | 1.094 |
| CC(C)NCc1ccncc1C#N | 1.294 |
| c1nnnc2c1CC[C@@H]1CCC[C@H]21 | 2.266 |

C12H12ClNO (±0.03 eV)

| isomer | enthalpy above the lowest of these (eV) |
| --- | --- |
| C=C(/C=C/c1ccc(Cl)cc1)NC(C)=O | 0.000 |
| N[C@@H](Cc1ccco1)c1ccc(Cl)cc1 | 0.192 |
| NC(=O)/C=C/[C@@H]1C[C@H]1c1ccc(Cl)cc1 | 0.287 |

C14H14 (±0.01 eV)

| isomer | enthalpy above the lowest of these (eV) |
| --- | --- |
| CC#C/C=C\C=C\c1ccc(C)cc1 | 0.000 |
| CC#C/C=C/C=C/c1ccc(C)cc1 | 0.015 |
| CC#C/C=C\C=C/c1ccc(C)cc1 | 0.114 |
| CC#C/C=C/C=C\c1ccc(C)cc1 | 0.120 |